Calculated bonds broken and formed (gas phase, 298.15 K, bond dissociation enthalpies in kJ/mol, ±2 kJ/mol):

COC1CCC(S(C)(=O)=O)C1 + hydrogen sulfide, S -> CS(=O)(=O)C1CCC(S)C1 + methanol, CO: ΔH -3.0 kJ/mol
  broken: C-O in COC1CCC(S(C)(=O)=O)C1 361.4, S-H in hydrogen sulfide, S 380.5
  formed: C-S in CS(=O)(=O)C1CCC(S)C1 306.8, O-H in methanol, CO 438.1

COC1CCC([N+](=O)[O-])C1 + methane, C -> COC1CCC(C)C1 + O=[NH+][O-]: ΔH 37.2 kJ/mol
  broken: C-N in COC1CCC([N+](=O)[O-])C1 257.3, C-H in methane, C 438.0
  formed: C-C in COC1CCC(C)C1 363.6, N-H in O=[NH+][O-] 294.5

methoxycyclopentane, COC1CCCC1 + ammonia, N -> COC1CCCC1N + hydrogen, [H][H]: ΔH 62.6 kJ/mol
  broken: C-H in methoxycyclopentane, COC1CCCC1 405.9, N-H in ammonia, N 448.6
  formed: C-N in COC1CCCC1N 356.5, H-H in hydrogen, [H][H] 435.4

COCC1CCC(B(O)O)C1 + hydrogen, [H][H] -> methanol, CO + CC1CCC(B(O)O)C1: ΔH -49.2 kJ/mol
  broken: O-C in COCC1CCC(B(O)O)C1 377.0, H-H in hydrogen, [H][H] 435.4
  formed: O-H in methanol, CO 438.1, C-H in CC1CCC(B(O)O)C1 423.5